**Enthalpies of isomers, calculated (gas phase, 298.15 K)**

C18H17N5S (±0.3 kcal/mol):

| isomer | ΔH relative to the lowest isomer listed (kcal/mol) |
| --- | --- |
| C(=N\[C@@H]1CS[C@@H]2CCC[C@H]12)/c1cc2cncnc2c2cnncc12 | 0.0 |
| C(=N/[C@@H]1CS[C@@H]2CCC[C@H]12)/c1cc2cncnc2c2cnncc12 | 5.0 |
| C(=N\[C@@H]1CS[C@@H]2CCC[C@@H]12)/c1cc2cncnc2c2cnncc12 | 7.3 |
| C(=N/[C@@H]1CS[C@H]2CCC[C@@H]21)/c1cc2cncnc2c2cnncc12 | 12.5 |

C9H7NO (±0.2 kcal/mol):

| isomer | ΔH relative to the lowest isomer listed (kcal/mol) |
| --- | --- |
| C#C/C(=C\C=C)C(=O)CC#N | 0.0 |
| C#C/C(=C/C=C)C(=O)CC#N | 2.7 |

C12H19F3N2O2 (±0.8 kcal/mol):

| isomer | ΔH relative to the lowest isomer listed (kcal/mol) |
| --- | --- |
| NC(=O)[C@@H]1CC[C@@H]2CCNCC[C@H]2[C@@H]1OC(F)(F)F | 0.0 |
| CC(=O)NCN[C@@H]1CC[C@@H]2CC[C@H](C(F)(F)F)[C@H]2O1 | 0.2 |
| CC(=O)[C@@H]1CC[C@@H]2[C@@H](CNC[C@H]2OC(F)(F)F)NC1 | 21.5 |
| CC(C)(C(F)F)[C@@]12CC[C@H](N)O[C@@H]1[C@@H](F)[C@H](C=O)N2 | 36.7 |

C3H9NO2Si (±0.3 kcal/mol):

| isomer | ΔH relative to the lowest isomer listed (kcal/mol) |
| --- | --- |
| CO[SiH2]NC(C)=O | 0.0 |
| CO[SiH2]CC(N)=O | 15.5 |
| CC(=O)NCO[SiH3] | 26.2 |
| O=C(C[SiH3])NCO | 44.6 |
| N[C@@H]([SiH3])CC(=O)O | 45.3 |
| NCOC(=O)C[SiH3] | 46.5 |
| N=C(C[SiH3])OCO | 57.8 |
| COC[SiH2]C(N)=O | 59.0 |
| NCC(=O)[C@@H](O)[SiH3] | 64.6 |
| CC(=O)ONC[SiH3] | 85.0 |
| CCC[SiH2][N+](=O)[O-] | 98.8 |
| CC[SiH2]C[N+](=O)[O-] | 107.8 |

C10H16N2O3S (±0.3 kcal/mol):

| isomer | ΔH relative to the lowest isomer listed (kcal/mol) |
| --- | --- |
| C#C[C@@]1(CO)C[C@H]2CN[C@@H](S(N)(=O)=O)C[C@H]21 | 0.0 |
| C#C[C@@]1(CO)C[C@H]2CN[C@H](S(N)(=O)=O)C[C@H]21 | 1.1 |
| C#C[C@@]1(CO)C[C@@H]2CN[C@@H](S(N)(=O)=O)C[C@@H]21 | 1.6 |
| C#C[C@@]1(CO)C[C@@H]2CN[C@H](S(N)(=O)=O)C[C@@H]21 | 2.2 |

C10H12BNO4 (±0.3 kcal/mol):

| isomer | ΔH relative to the lowest isomer listed (kcal/mol) |
| --- | --- |
| Nc1ccc(C(=O)/C=C\[C@@H](O)B(O)O)cc1 | 0.0 |
| Nc1ccc(C(=O)/C=C/[C@@H](O)B(O)O)cc1 | 4.5 |

C15H28NO3PS (±0.3 kcal/mol):

| isomer | ΔH relative to the lowest isomer listed (kcal/mol) |
| --- | --- |
| CP(C)[C@@H]1C[C@@H](O[C@H]2CC[C@@H]3C[C@@H](O)N[C@@H]32)CCSCO1 | 0.0 |
| CP(C)[C@@H]1C[C@H](O[C@@H]2CC[C@@H]3C[C@H](O)N[C@H]32)CCSCO1 | 7.6 |
| CP(C)[C@@H]1C[C@@H](O[C@H]2CC[C@@H]3C[C@H](O)N[C@H]32)CCSCO1 | 8.3 |
| CP(C)[C@@H]1C[C@@H](O[C@@H]2CC[C@H]3C[C@@H](O)N[C@@H]32)CCSCO1 | 9.6 |

C8H12O4 (±0.2 kcal/mol):

| isomer | ΔH relative to the lowest isomer listed (kcal/mol) |
| --- | --- |
| CC(=O)CCOC(=O)/C=C/CO | 0.0 |
| CC(=O)CCOC(=O)/C=C\CO | 0.5 |